Geometry (computed, gas phase, Å, at the energy minimum)

36
C16H15FN4
H 1.244 -0.693 -2.993
C -0.496 -1.470 -1.238
C -0.940 1.551 0.714
H 1.951 2.812 4.024
C -0.042 -3.036 0.916
C 1.380 0.135 -0.556
H -1.773 -4.096 0.230
C 2.686 1.037 1.391
H 1.574 -1.734 1.435
C -1.951 2.206 1.371
C -2.101 -0.810 -2.914
N -0.764 -0.655 -2.358
H 0.158 -1.711 -3.949
N -1.800 2.875 2.546
H 0.107 0.056 -4.118
C -0.598 2.889 3.074
C 0.355 1.557 1.281
C 0.792 -1.952 0.719
C 1.811 2.284 3.087
H -2.246 -1.783 -3.392
C 0.566 -1.128 -0.373
H 3.578 0.573 0.987
H -0.478 3.425 4.009
C 1.496 0.922 0.719
H -1.136 1.046 -0.223
H 0.901 0.746 -1.321
N -1.305 -2.503 -1.013
H -2.842 -0.707 -2.127
C 0.524 2.250 2.495
H 2.381 -0.111 -0.916
F 0.151 -3.842 1.971
C 0.243 -0.760 -3.410
N 2.865 1.706 2.564
H -2.248 -0.023 -3.652
H -2.951 2.216 0.961
C -1.092 -3.274 0.057
SMILES: CN(C)c1ncc(F)cc1Cc1cncc2cnccc12

14
C6H8
H -2.108 -0.552 -2.355
C 2.461 0.324 1.925
H 2.240 0.990 2.748
C 1.694 0.283 0.867
H 1.123 0.890 -1.021
C -2.344 0.060 -1.495
H 3.339 -0.303 2.002
H -1.805 0.711 0.419
H -3.251 0.646 -1.535
H -0.152 -1.324 -1.193
C -1.548 0.084 -0.428
C 0.922 0.226 -0.187
C -0.269 -0.692 -0.311
H -0.303 -1.343 0.563
SMILES: C=C=CCC=C

20
C7H8N2O2S
H -0.525 -1.632 0.914
C -0.223 2.613 -0.624
O 1.215 -1.687 -1.753
H 0.168 3.330 -1.334
H 2.149 -0.500 0.540
N -1.133 3.074 0.236
C -1.242 0.868 1.182
C -1.625 2.202 1.119
H 2.303 -3.090 0.062
C -0.298 0.397 0.279
O -0.994 -1.990 -1.493
C 0.180 -1.037 0.334
C 0.223 1.296 -0.647
H -0.897 -2.299 -2.403
S 2.091 -2.636 1.313
N 1.468 -1.090 1.000
C 0.222 -1.606 -1.077
H -1.674 0.211 1.924
H -2.363 2.590 1.809
H 0.956 0.984 -1.380
SMILES: O=C(O)[C@@H](NS)c1ccncc1

19
C8H10O
O -0.845 -4.114 0.285
H -2.278 -3.098 1.250
H -0.198 -3.968 -0.408
H -0.142 -1.707 1.464
C 1.778 2.792 0.333
C 2.499 2.807 1.298
H -2.265 -2.801 -0.490
C -0.785 -1.716 0.591
C -0.768 -0.682 -0.261
H 1.511 2.866 -1.737
H 0.250 3.637 -0.813
C 0.061 1.520 -0.950
C 0.903 2.761 -0.835
H 3.138 2.831 2.146
H -0.589 1.484 -1.818
C -1.630 -2.931 0.391
C 0.062 0.497 -0.090
H -1.412 -0.709 -1.136
H 0.711 0.532 0.779
SMILES: C#CC/C=C/C=C/CO

19
C8H10O
O 0.783 -0.088 3.558
C -0.166 -1.532 0.520
C -0.310 -0.165 2.647
H 0.025 -1.638 -2.136
H -0.337 0.714 2.002
C 0.046 2.932 -1.786
H 1.012 0.329 -3.362
H 0.026 3.919 -1.397
H 1.590 -0.181 3.046
C 0.005 -0.626 -1.747
H -0.299 -2.341 2.442
H -1.202 -0.142 3.272
C -0.270 -1.431 1.855
C 0.095 0.460 -2.783
H -0.726 0.347 -3.495
C -0.094 -0.431 -0.427
H -0.115 0.585 -0.055
H -0.131 -2.526 0.087
C 0.068 1.816 -2.241
SMILES: C#CC/C=C/C=C\CO